## Computed bond dissociation enthalpy by substituent (isolated molecules, 298.15 K, machine-learned potential, ±1.9 kJ/mol)

| substituent | molecule | product | bond dissociation enthalpy (kJ/mol) |
| --- | --- | --- | --- |
| ethynyl | C#CC(O)CCOC | C#C[CH]CCOC + [OH] | 353.1 |
| 4-cyanophenyl | COCCC(O)c1ccc(C#N)cc1 | COCC[CH]c1ccc(C#N)cc1 + [OH] | 357.0 |
| phenyl | COCCC(O)c1ccccc1 | COCC[CH]c1ccccc1 + [OH] | 360.0 |
| 4-(trifluoromethyl)phenyl | COCCC(O)c1ccc(C(F)(F)F)cc1 | COCC[CH]c1ccc(C(F)(F)F)cc1 + [OH] | 360.0 |
| cyano | COCCC(O)C#N | COCC[CH]C#N + [OH] | 366.0 |
| H | COCCCO | [CH2]CCOC + [OH] | 402.2 |
| hydroxymethyl | COCCC(O)CO | COCC[CH]CO + [OH] | 406.5 |
| tert-butyl | COCCC(O)C(C)(C)C | COCC[CH]C(C)(C)C + [OH] | 409.5 |

| substituent | molecule | product | bond dissociation enthalpy (kJ/mol) |
| --- | --- | --- | --- |
| 4-nitrophenyl | O=C(O)CCC(O)c1ccc([N+](=O)[O-])cc1 | O=C(O)CC[C](O)c1ccc([N+](=O)[O-])cc1 + [H] | 330.4 |
| carboxy | O=C(O)CCC(O)C(=O)O | O=C(O)CC[C](O)C(=O)O + [H] | 347.6 |
| propynyl | CC#CC(O)CCC(=O)O | CC#C[C](O)CCC(=O)O + [H] | 350.2 |
| H | O=C(O)CCCO | O=C(O)CC[CH]O + [H] | 388.9 |
| fluoromethyl | O=C(O)CCC(O)CF | O=C(O)CC[C](O)CF + [H] | 390.9 |
| hydroxy | O=C(O)CCC(O)O | O=C(O)CC[C](O)O + [H] | 393.0 |
| hydroxymethyl | O=C(O)CCC(O)CO | O=C(O)CC[C](O)CO + [H] | 395.7 |
| acetoxy | CC(=O)OC(O)CCC(=O)O | CC(=O)O[C](O)CCC(=O)O + [H] | 408.3 |